Computed conformers (isolated molecules, atoms numbered as in the SMILES, hydrogens last, machine-learned potential, ±0.4 kJ/mol):

NS(=O)(=O)[C@H]1CC[C@H](CNO)[C@@H]1C(F)(F)F

conformer: shape | relative energy (kJ/mol)
1: H17-N1-S2-O3 12°; N1-S2-C5-C6 176°; C7-C8-C9-N10 171°; C8-C9-N10-O11 -79°; C9-N10-O11-H28 126° | 0.00
2: H17-N1-S2-O3 9°; N1-S2-C5-C6 178°; C7-C8-C9-N10 59°; C8-C9-N10-O11 52°; C9-N10-O11-H28 125° | 1.56
3: H17-N1-S2-O3 127°; N1-S2-C5-C6 -64°; C7-C8-C9-N10 171°; C8-C9-N10-O11 -52°; C9-N10-O11-H28 -125° | 1.64
4: H17-N1-S2-O3 12°; N1-S2-C5-C6 177°; C7-C8-C9-N10 172°; C8-C9-N10-O11 -176°; C9-N10-O11-H28 -123° | 3.19
5: H17-N1-S2-O3 124°; N1-S2-C5-C6 -63°; C7-C8-C9-N10 60°; C8-C9-N10-O11 52°; C9-N10-O11-H28 125° | 3.31

NS(=O)(=O)[C@H]1CC[C@@H](CNO)[C@H]1C(F)(F)F

1: H17-N1-S2-O3 10°; N1-S2-C5-C6 -54°; C7-C8-C9-N10 -175°; C8-C9-N10-O11 50°; C9-N10-O11-H28 125° | 0.00
2: H17-N1-S2-O3 14°; N1-S2-C5-C6 -55°; C7-C8-C9-N10 -62°; C8-C9-N10-O11 -54°; C9-N10-O11-H28 -125° | 1.54
3: H17-N1-S2-O3 -11°; N1-S2-C5-C6 -173°; C7-C8-C9-N10 -62°; C8-C9-N10-O11 -76°; C9-N10-O11-H28 130° | 2.76
4: H17-N1-S2-O3 14°; N1-S2-C5-C6 -54°; C7-C8-C9-N10 -66°; C8-C9-N10-O11 174°; C9-N10-O11-H28 124° | 5.18
5: H17-N1-S2-O3 128°; N1-S2-C5-C6 68°; C7-C8-C9-N10 -62°; C8-C9-N10-O11 -76°; C9-N10-O11-H28 132° | 5.28

NS(=O)(=O)[C@H]1CC[C@@H](CNO)[C@@H]1C(F)(F)F

1: H17-N1-S2-O3 0°; N1-S2-C5-C6 66°; C7-C8-C9-N10 -57°; C8-C9-N10-O11 -52°; C9-N10-O11-H28 -124° | 0.00
2: H17-N1-S2-O3 10°; N1-S2-C5-C6 179°; C7-C8-C9-N10 179°; C8-C9-N10-O11 176°; C9-N10-O11-H28 119° | 1.00
3: H17-N1-S2-O3 8°; N1-S2-C5-C6 178°; C7-C8-C9-N10 -177°; C8-C9-N10-O11 -73°; C9-N10-O11-H28 -124° | 2.21
4: H17-N1-S2-O3 -134°; N1-S2-C5-C6 68°; C7-C8-C9-N10 -63°; C8-C9-N10-O11 175°; C9-N10-O11-H28 123° | 3.36

CS[C@H]1[C@H](COC2CCCCCCC2)[C@@H]2NCCC[C@@H]2C[C@H]1O

1: C1-S2-C3-C4 145°; C3-C4-C5-O6 -60°; C4-C5-O6-C7 171°; C5-O6-C7-C8 -159°; C21-C22-O23-H58 70°; hydrogen bond N16-H···O6 2.08 Å | 0.00
2: C1-S2-C3-C4 146°; C3-C4-C5-O6 -64°; C4-C5-O6-C7 163°; C5-O6-C7-C8 -161°; C21-C22-O23-H58 69°; hydrogen bond N16-H···O6 2.09 Å | 0.30
3: C1-S2-C3-C4 156°; C3-C4-C5-O6 -44°; C4-C5-O6-C7 -180°; C5-O6-C7-C8 66°; C21-C22-O23-H58 172°; hydrogen bond N16-H···O6 2.18 Å | 1.59
4: C1-S2-C3-C4 173°; C3-C4-C5-O6 180°; C4-C5-O6-C7 163°; C5-O6-C7-C8 67°; C21-C22-O23-H58 167° | 2.16
5: C1-S2-C3-C4 -62°; C3-C4-C5-O6 171°; C4-C5-O6-C7 179°; C5-O6-C7-C8 -157°; C21-C22-O23-H58 132° | 17.37

CS[C@H]1[C@@H](COC2CCCCCCC2)[C@H]2NCCC[C@H]2C[C@H]1O

1: C1-S2-C3-C4 126°; C3-C4-C5-O6 -56°; C4-C5-O6-C7 -82°; C5-O6-C7-C8 -99°; C21-C22-O23-H58 70°; S2 on C3 axial; C5 on C4 equatorial; N16 on C15 axial; C19 on C20 equatorial; O23 on C22 equatorial; C4 on C15 equatorial; C21 on C20 axial | 0.00
2: C1-S2-C3-C4 128°; C3-C4-C5-O6 69°; C4-C5-O6-C7 174°; C5-O6-C7-C8 -78°; C21-C22-O23-H58 70°; S2 on C3 axial; C5 on C4 equatorial; N16 on C15 axial; C19 on C20 equatorial; O23 on C22 equatorial; C4 on C15 equatorial; C21 on C20 axial; hydrogen bond N16-H···O6 2.13 Å | 0.21
3: C1-S2-C3-C4 145°; C3-C4-C5-O6 172°; C4-C5-O6-C7 69°; C5-O6-C7-C8 -165°; C21-C22-O23-H58 -43°; S2 on C3 axial; C5 on C4 equatorial; N16 on C15 axial; C19 on C20 equatorial; O23 on C22 equatorial; C4 on C15 equatorial; C21 on C20 axial | 10.27
4: C1-S2-C3-C4 -72°; C3-C4-C5-O6 79°; C4-C5-O6-C7 -175°; C5-O6-C7-C8 -74°; C21-C22-O23-H58 105°; S2 on C3 axial; C5 on C4 equatorial; N16 on C15 axial; C19 on C20 equatorial; O23 on C22 equatorial; C4 on C15 equatorial; C21 on C20 axial; hydrogen bond N16-H···O6 1.99 Å | 13.31
5: C1-S2-C3-C4 -77°; C3-C4-C5-O6 178°; C4-C5-O6-C7 69°; C5-O6-C7-C8 -167°; C21-C22-O23-H58 103°; S2 on C3 axial; C5 on C4 equatorial; N16 on C15 axial; C19 on C20 equatorial; O23 on C22 equatorial; C4 on C15 equatorial; C21 on C20 axial | 14.40

C#CCN(CF)C(=O)O

1: C2-C3-N4-C5 -64°; C3-N4-C5-F6 -75°; C3-N4-C7-O8 -7°; N4-C7-O9-H15 179° | 0.00
2: C2-C3-N4-C5 -79°; C3-N4-C5-F6 -75°; C3-N4-C7-O8 180°; N4-C7-O9-H15 -179° | 2.78
3: C2-C3-N4-C5 -79°; C3-N4-C5-F6 80°; C3-N4-C7-O8 8°; N4-C7-O9-H15 -179° | 6.32
4: C2-C3-N4-C5 88°; C3-N4-C5-F6 -72°; C3-N4-C7-O8 171°; N4-C7-O9-H15 -179° | 6.90